Geometry and vibrations (computed, isolated molecules, Å, at the energy minimum)

C[C@@]12CC[C@@H](S(C)(=O)=O)[C@H]1NC[C@]2(F)S(N)(=O)=O, C9H17FN2O4S2:

Frequencies (harmonic, cm-1): 48, 60, 77, 95, 122, 149, 185, 204, 214, 227, 239, 256, 264, 279, 288, 298, 316, 326, 346, 349, 381, 384, 431, 463, 482, 522, 532, 545, 556, 572, 621, 632, 651, 725, 751, 772, 820, 852, 877, 906, 923, 958, 968, 979, 983, 994, 1012, 1023, 1062, 1077, 1079, 1087, 1110, 1127, 1168, 1186, 1194, 1216, 1226, 1244, 1261, 1284, 1294, 1320, 1334, 1346, 1353, 1357, 1364, 1380, 1409, 1422, 1436, 1462, 1472, 1482, 1490, 1494, 1496, 1514, 1515, 1586, 3039, 3054, 3063, 3075, 3075, 3079, 3082, 3126, 3130, 3138, 3142, 3162, 3172, 3175, 3494, 3544, 3663
Zero-point energy: 740.0 kJ/mol
Entropy at 298.15 K (vibrations below 60 cm^-1 counted as 60): 556.3 J/(mol K)
Rotational constants (GHz): 0.841, 0.224, 0.218

35
C9H17FN2O4S2
O -0.6889 -3.4802 -1.4398
H 1.1748 4.4503 1.2777
C -0.3275 1.6819 -0.6657
C 0.2558 -1.8235 0.3390
C -1.7025 1.1373 -1.1561
C 1.1554 3.7043 0.4868
C 0.3985 0.4187 -0.2091
O -1.4097 3.9438 0.0651
H -2.0336 0.5088 1.3628
C 1.5644 -1.1531 0.8854
H 1.3058 4.1720 -0.4820
H 2.4344 -3.9822 -1.1646
O -0.6238 2.4184 1.8569
H 0.8992 0.0582 -1.1121
H -1.1430 -0.7800 -2.0325
C -1.5995 -0.4123 -1.1145
C -1.4740 -0.4196 1.3836
C -0.6833 -0.6295 0.0899
H -2.1682 -1.2498 1.4986
H 0.2078 2.1618 -1.4854
H 0.9670 0.6247 1.7139
H -2.5754 -0.8811 -1.0097
F -0.2395 -2.7303 1.2561
H 1.7521 -1.5133 1.8938
H 2.4076 -1.4300 0.2553
H -1.9288 1.5059 -2.1530
H 1.8876 2.9217 0.6759
H -2.4987 1.4901 -0.5026
S -0.4567 2.9860 0.5454
H -0.8395 -0.3954 2.2678
O 1.2302 -2.0303 -2.0945
H 1.1976 -4.8256 -0.3752
N 1.6186 -3.9303 -0.5730
S 0.5418 -2.8323 -1.1305
N 1.3939 0.3148 0.8465

C[C@@]12CC[C@H](S(C)(=O)=O)[C@@H]1NC[C@@]2(F)S(N)(=O)=O, C9H17FN2O4S2:

Frequencies (harmonic, cm-1): 41, 68, 84, 93, 136, 147, 181, 193, 215, 223, 237, 255, 271, 284, 296, 299, 312, 320, 342, 351, 362, 390, 427, 451, 504, 506, 527, 542, 557, 580, 596, 634, 666, 729, 759, 782, 848, 872, 881, 890, 929, 948, 957, 983, 985, 1001, 1015, 1033, 1046, 1082, 1086, 1098, 1129, 1154, 1158, 1168, 1178, 1201, 1210, 1237, 1255, 1266, 1304, 1307, 1322, 1342, 1349, 1351, 1366, 1368, 1378, 1411, 1423, 1459, 1473, 1495, 1496, 1502, 1509, 1514, 1516, 1585, 3036, 3040, 3052, 3055, 3066, 3068, 3082, 3116, 3128, 3135, 3139, 3146, 3164, 3170, 3502, 3546, 3665
Zero-point energy: 739.0 kJ/mol
Entropy at 298.15 K (vibrations below 60 cm^-1 counted as 60): 555.0 J/(mol K)
Rotational constants (GHz): 0.904, 0.211, 0.206

35
C9H17FN2O4S2
O -4.2962 -0.1456 1.0399
C 1.3486 1.9781 0.3041
O -2.9231 -1.7759 -0.2274
H 1.6838 2.1569 -0.7160
H -4.5993 -0.0910 -1.7841
H 2.2099 2.0579 0.9655
H 1.3065 0.0665 -2.1855
H -0.9467 -1.3768 -0.9854
S -3.2691 -0.4129 0.0761
H -0.7699 1.5030 -0.9707
S 3.2470 -0.4029 -0.0331
H -3.8785 1.4453 -1.2342
H 3.9743 -2.5024 0.2055
H 0.9351 -0.2145 2.4647
H 1.1316 -1.6887 -1.9648
C -1.1615 -0.2963 1.8145
F 1.1701 -1.7156 0.5686
N -0.5370 -0.5313 -1.3685
O 3.6748 0.5315 -1.0245
C 0.2088 0.3731 1.9084
C 1.4541 -0.5527 -0.1374
H -2.1328 1.4181 0.9245
H -1.7579 -0.1933 2.7178
C 0.8971 -0.7149 -1.5437
H 4.4167 -1.8055 -1.2743
H 0.1115 1.3386 2.4082
H -1.0615 -1.3569 1.5875
O 3.5731 -0.2419 1.3463
H 0.6391 2.7608 0.5746
N 3.7216 -1.8795 -0.5466
C -3.6903 0.3937 -1.4349
C -0.6630 0.5720 -0.4091
H -2.8768 0.2492 -2.1414
C 0.6533 0.6280 0.4553
C -1.7931 0.4262 0.6201

C[C@@]12CC[C@@]1(NN)C[C@@H](Oc1nnns1)C2, C9H15N5OS:

Frequencies (harmonic, cm-1): 41, 51, 68, 133, 163, 180, 223, 245, 254, 289, 309, 336, 346, 382, 392, 412, 448, 455, 499, 560, 564, 599, 616, 663, 679, 697, 765, 784, 793, 812, 846, 889, 906, 915, 931, 934, 947, 948, 983, 996, 1021, 1032, 1064, 1095, 1112, 1124, 1156, 1171, 1192, 1206, 1216, 1231, 1250, 1267, 1278, 1285, 1294, 1307, 1323, 1328, 1339, 1374, 1417, 1480, 1484, 1499, 1501, 1506, 1513, 1525, 1526, 1681, 3041, 3074, 3079, 3082, 3084, 3111, 3128, 3129, 3137, 3142, 3147, 3149, 3431, 3541, 3567
Zero-point energy: 668.1 kJ/mol
Entropy at 298.15 K (vibrations below 60 cm^-1 counted as 60): 493.6 J/(mol K)
Rotational constants (GHz): 1.182, 0.250, 0.235

31
C9H15N5OS
H 0.8526 0.1635 1.9213
C -0.2424 0.5552 -1.2082
N -0.2770 -3.3388 4.5479
N -0.8969 -1.6513 3.2123
C 2.0985 -0.0389 -0.3356
C 0.1648 0.4273 1.1193
S 0.4449 -3.7792 3.0779
C 0.8511 0.8417 -0.1800
H -1.6331 -0.8293 0.9970
N -1.4801 1.2797 -0.8417
H 1.3154 0.8978 -2.7894
H -3.0123 0.4529 -1.7959
H -0.0436 2.0258 -2.9107
C -0.2024 -2.3664 2.3636
C -0.5741 -0.9001 -0.9367
H -0.5478 1.1529 1.4991
H 2.1946 2.4485 -1.0162
H 0.5598 3.0233 -0.6702
H -1.9930 1.2408 -2.8010
O 0.0018 -2.0762 1.0959
H -1.5249 -1.2401 -1.3413
H 1.9289 -1.0654 -0.0186
H 2.4862 -0.0533 -1.3526
H -1.2783 2.2513 -0.6528
H 2.8750 0.3770 0.3087
C 1.1475 2.1575 -0.9660
C -0.6150 -0.8412 0.6227
N -0.9133 -2.2420 4.4322
N -2.4459 1.2840 -1.8912
C 0.5532 1.4263 -2.2247
H 0.2057 -1.5832 -1.2651

C[C@@]12CC[C@]1(NN)C[C@@H](Oc1nnns1)C2, C9H15N5OS:

Frequencies (harmonic, cm-1): 33, 47, 55, 92, 145, 157, 197, 235, 248, 256, 264, 305, 324, 340, 357, 372, 436, 468, 500, 556, 570, 581, 600, 661, 664, 684, 705, 751, 777, 804, 858, 882, 907, 930, 935, 961, 969, 973, 979, 1023, 1029, 1065, 1071, 1101, 1131, 1160, 1182, 1211, 1224, 1234, 1249, 1257, 1264, 1271, 1290, 1302, 1312, 1326, 1340, 1359, 1368, 1404, 1412, 1477, 1484, 1498, 1499, 1502, 1508, 1509, 1516, 1674, 3017, 3035, 3054, 3062, 3064, 3082, 3087, 3103, 3105, 3110, 3122, 3125, 3478, 3492, 3583
Zero-point energy: 666.0 kJ/mol
Entropy at 298.15 K (vibrations below 60 cm^-1 counted as 60): 507.0 J/(mol K)
Rotational constants (GHz): 1.138, 0.242, 0.225

31
C9H15N5OS
C -0.3584 0.1405 -1.2299
O -1.5085 0.3713 -2.0852
H 2.7431 0.5323 1.3167
H 2.2218 -1.6575 -0.6774
H -1.3109 -1.4988 2.8755
N -1.3195 -2.0283 2.0123
N -0.4374 2.2644 -2.9456
C 0.3504 0.6703 2.4208
H 0.7067 1.6858 2.6008
C -0.4521 -1.2652 -0.6716
H -1.7294 -2.9312 2.2034
H -1.4824 -1.4473 -0.3652
C 2.0427 0.2356 0.5377
H -0.0007 2.0519 -0.2243
H 2.2628 0.8137 -0.3587
H -0.7028 0.6319 2.7001
C 0.4215 -1.2432 0.5774
N 0.0067 -2.2493 1.5294
H 2.4711 -1.8747 1.0570
H -1.3633 1.0906 0.3933
C 1.9375 -1.2902 0.3073
H 0.6697 -2.2830 2.2947
C -1.4422 1.4283 -2.8658
H 0.5323 0.2896 -1.8399
N -0.6939 3.2338 -3.8578
C 0.5528 0.2915 0.9717
S -2.7202 1.8447 -3.9234
H -0.1480 -2.0343 -1.3798
H 0.9127 0.0081 3.0839
C -0.3451 1.0425 -0.0027
N -1.8171 3.1766 -4.4548

C[C@@]12CC[C@H]1CCCC[C@@H]2NC(=O)c1cscn1, C14H20N2OS:

Frequencies (harmonic, cm-1): 28, 36, 49, 80, 121, 142, 176, 179, 202, 226, 241, 258, 286, 301, 320, 368, 398, 403, 441, 464, 483, 512, 542, 570, 587, 633, 642, 672, 690, 762, 777, 783, 795, 808, 830, 851, 869, 893, 894, 902, 919, 933, 942, 957, 973, 981, 997, 1036, 1065, 1090, 1105, 1116, 1134, 1150, 1167, 1182, 1204, 1232, 1239, 1248, 1253, 1259, 1275, 1284, 1287, 1307, 1318, 1340, 1356, 1360, 1379, 1380, 1391, 1401, 1411, 1416, 1459, 1480, 1485, 1490, 1495, 1504, 1509, 1513, 1517, 1529, 1586, 1735, 3019, 3025, 3032, 3034, 3037, 3038, 3060, 3061, 3065, 3069, 3071, 3080, 3084, 3104, 3115, 3123, 3135, 3233, 3271, 3609
Zero-point energy: 854.6 kJ/mol
Entropy at 298.15 K (vibrations below 60 cm^-1 counted as 60): 538.5 J/(mol K)
Rotational constants (GHz): 0.769, 0.205, 0.195

38
C14H20N2OS
H 0.7675 1.6817 -2.2781
H -1.5406 1.7334 -0.2663
H 2.4579 0.6072 2.4842
S -3.8095 -4.5494 0.0678
H 3.3328 1.0298 0.4354
C 2.6514 0.8585 -0.3977
C 0.6805 0.9634 1.2507
H 0.9111 -1.6763 1.1278
C -4.0311 -2.8771 0.4004
H -1.5324 -0.4826 -0.3356
N -0.7017 -0.9029 -0.7197
H -1.3414 2.8756 -1.5603
C 1.3583 0.2086 0.0806
C -0.7304 -2.2402 -0.8858
H -4.9473 -2.5124 0.8371
C -2.0077 -2.8710 -0.4463
O 0.1838 -2.9089 -1.3443
C 1.6902 -0.9176 1.0941
H -0.4062 4.0116 0.2149
C -0.7842 2.2151 -0.8934
H -1.5892 -4.9649 -0.9196
H 0.0822 2.8162 2.1144
C 1.5174 0.1178 2.2320
H 1.6945 2.8427 1.4421
H 3.1540 0.1947 -1.1039
H 2.4868 1.8149 -0.8909
N -3.0245 -2.1150 0.0879
H -0.3491 0.6018 1.3166
H 1.0349 -0.2133 3.1490
H -0.7524 0.8733 -2.5777
C 0.6808 2.4758 1.2663
C -2.2518 -4.2096 -0.5350
C 0.1346 3.0982 -0.0370
H 0.9872 -0.6869 -1.8349
H 0.9676 3.4141 -0.6690
H 2.6582 -1.4033 0.9829
C 0.4385 -0.0894 -1.1041
C -0.0707 1.1863 -1.7846

C[C@@]12CC[C@H]1CCCC[C@H]2NC(=O)c1cscn1, C14H20N2OS:

Frequencies (harmonic, cm-1): 27, 31, 51, 77, 120, 144, 175, 179, 190, 228, 247, 253, 284, 289, 314, 363, 380, 398, 437, 455, 482, 490, 540, 578, 581, 632, 640, 649, 703, 761, 773, 789, 794, 813, 833, 850, 866, 893, 904, 913, 927, 931, 936, 957, 965, 994, 1026, 1069, 1081, 1088, 1104, 1120, 1131, 1145, 1150, 1185, 1216, 1223, 1232, 1244, 1250, 1268, 1273, 1280, 1293, 1301, 1331, 1346, 1356, 1361, 1378, 1386, 1394, 1397, 1415, 1423, 1459, 1487, 1489, 1490, 1496, 1508, 1510, 1512, 1517, 1529, 1586, 1731, 3013, 3022, 3026, 3033, 3034, 3037, 3056, 3059, 3062, 3063, 3072, 3074, 3082, 3103, 3114, 3119, 3128, 3232, 3272, 3599
Zero-point energy: 854.2 kJ/mol
Entropy at 298.15 K (vibrations below 60 cm^-1 counted as 60): 540.8 J/(mol K)
Rotational constants (GHz): 0.935, 0.180, 0.170

38
C14H20N2OS
H -0.7600 2.6118 0.4192
H 1.7135 -3.2017 1.3576
O 1.1257 1.3342 -2.5020
N -0.1944 -0.2389 -1.5060
N -1.8930 -0.2532 -3.6609
H -0.2587 -2.2144 2.6165
C 0.7681 -1.8550 2.7131
H -0.2992 2.2474 2.8614
C -0.7884 0.5656 -3.6639
C -0.6248 1.3314 -4.7804
C 0.5630 -0.3474 -0.2710
H -2.0987 0.3209 0.3119
H 0.9514 2.3188 0.0455
C -2.5596 -0.1080 -4.7683
S -1.8930 1.0248 -5.8769
C 0.6902 -1.8229 0.1112
C 0.5533 2.0952 2.1996
H 1.5558 0.0452 -0.5014
H -1.8363 0.7925 1.9833
C -0.0196 0.5164 0.8401
H 2.4521 -1.6235 1.3552
H 1.3470 2.7830 2.4822
H -1.0344 -0.7791 -1.6413
C -1.4594 0.1578 1.1814
H -3.4656 -0.6459 -4.9983
H 1.2244 -2.4743 3.4866
H -1.5730 -0.8778 1.4990
C 0.1302 2.0559 0.7105
C 0.9173 0.6025 2.0695
H -0.3091 -2.2606 0.2079
C 1.4864 -2.1344 1.3855
C 0.1479 0.6003 -2.5045
H 1.9410 0.5520 1.6876
H 0.1673 2.0329 -4.9744
H 1.1651 -2.3297 -0.7312
H 1.5725 -0.2368 3.9146
C 0.7616 -0.3900 3.1990
H -0.1661 -0.1947 3.7417